Relaxed molecules: computed positions (Å); atoms in the order of the SMILES, hydrogens last

# C#CCCCCC=O

Bonds of each atom but hydrogen, with their lengths:
C1: C2 1.205, H9 1.061
C2: C1 1.205, C3 1.462
C3: C2 1.462, C4 1.530, H10 1.091, H11 1.091
C4: C3 1.530, C5 1.521, H12 1.090, H13 1.092
C5: C4 1.521, C6 1.519, H14 1.092, H15 1.089
C6: C5 1.519, C7 1.503, H16 1.094, H17 1.095
C7: C6 1.503, O8 1.208, H18 1.105
O8: C7 1.208

Angles: C1–C2–C3 179°, C2–C3–C4 113°, C3–C4–C5 112°, C4–C5–C6 113°, C5–C6–C7 114°, C6–C7–O8 125°

18
C#CCCCCC=O
C -1.777 -2.239 2.052
C -0.764 -2.043 1.429
C 0.462 -1.770 0.680
C 0.670 -0.278 0.410
C -0.427 0.313 -0.463
C -0.215 1.789 -0.751
C 0.924 2.083 -1.687
O 1.577 1.242 -2.258
H -2.667 -2.423 2.600
H 0.429 -2.310 -0.267
H 1.311 -2.166 1.240
H 1.636 -0.149 -0.079
H 0.707 0.254 1.363
H -0.468 -0.232 -1.408
H -1.390 0.178 0.028
H -0.042 2.357 0.168
H -1.103 2.240 -1.205
H 1.138 3.155 -1.850

# N#CC[C@](O)(C#N)COC(F)(F)F

Bonds of each atom but hydrogen, with their lengths:
N1: C2 1.155
C2: N1 1.155, C3 1.462
C3: C2 1.462, C4 1.533, H14 1.088, H15 1.090
C4: C3 1.533, O5 1.401, C6 1.484, C8 1.523
O5: C4 1.401, H16 0.964
C6: C4 1.484, N7 1.155
N7: C6 1.155
C8: C4 1.523, O9 1.429, H17 1.091, H18 1.089
O9: C8 1.429, C10 1.347
C10: O9 1.347, F11 1.316, F12 1.333, F13 1.333
F11: C10 1.316
F12: C10 1.333
F13: C10 1.333

Angles: N1–C2–C3 178°, C2–C3–C4 112°, C3–C4–O5 107°, C3–C4–C6 108°, C3–C4–C8 111°, O5–C4–C6 111°, O5–C4–C8 111°, C6–C4–C8 109°, C4–C6–N7 179°, C4–C8–O9 105°, C8–O9–C10 115°, O9–C10–F11 108°, O9–C10–F12 112°, O9–C10–F13 112°, F11–C10–F12 109°, F11–C10–F13 109°, F12–C10–F13 107°

18
N#CC[C@](O)(C#N)COC(F)(F)F
N 0.185 3.136 1.574
C 0.708 2.107 1.532
C 1.371 0.808 1.432
C 0.446 -0.255 0.828
O -0.601 -0.444 1.740
C 1.236 -1.501 0.667
N 1.869 -2.459 0.541
C -0.084 0.183 -0.531
O -0.987 -0.850 -0.930
C -1.576 -0.668 -2.128
F -2.396 -1.676 -2.335
F -2.269 0.469 -2.179
F -0.684 -0.626 -3.118
H 1.665 0.473 2.424
H 2.271 0.909 0.826
H -1.263 -1.010 1.327
H 0.727 0.279 -1.254
H -0.618 1.126 -0.420